**Bond lengths and angles of CP(C)C(=O)/C=C\[C@H](O)CCl, calculated (gas phase, atoms numbered as in the SMILES, hydrogens last)**

| bond | length (Å) |
| --- | --- |
| C1-P2 | 1.827 |
| P2-C3 | 1.841 |
| P2-C4 | 1.850 |
| C4=O5 | 1.225 |
| C4-C6 | 1.478 |
| C6=C7 | 1.341 |
| C7-C8 | 1.510 |
| C8-O9 | 1.414 |
| C8-C10 | 1.514 |
| C10-Cl11 | 1.783 |

| angle | value (degrees) |
| --- | --- |
| C1-P2-C3 | 101.5 |
| C1-P2-C4 | 98.6 |
| C3-P2-C4 | 99.3 |
| P2-C4-O5 | 121.0 |
| P2-C4-C6 | 116.3 |
| O5-C4-C6 | 122.7 |
| C4-C6-C7 | 123.9 |
| C6-C7-C8 | 125.0 |
| C7-C8-O9 | 111.5 |
| C7-C8-C10 | 111.6 |
| O9-C8-C10 | 105.2 |
| C8-C10-Cl11 | 110.4 |